Relaxed molecules, calculated positions (Å). Atoms in no particular order

15
C4H7ClFNO
H 0.084 1.053 1.873
Cl -0.352 -2.120 -2.198
H 0.660 -1.571 0.418
H -1.818 -1.109 -0.672
H -1.597 -0.117 -2.142
N 0.102 1.281 -1.142
F -1.231 -0.466 1.869
H 0.626 -0.465 2.633
H 1.107 2.820 -0.874
C -0.057 0.097 -0.688
C -1.100 -0.710 -1.382
H 1.727 -0.160 0.444
C 0.687 -0.484 0.477
O 1.073 1.981 -0.411
C 0.089 -0.031 1.792

Bonds of each atom but hydrogen, with their lengths:
Cl2: C11 1.793
N6: C10 1.278, O14 1.403
F7: C15 1.392
C10: N6 1.278, C11 1.490, C13 1.499
C11: Cl2 1.793, H4 1.086, H5 1.085, C10 1.490
C13: H3 1.089, C10 1.499, H12 1.090, C15 1.514
O14: N6 1.403, H9 0.959
C15: H1 1.087, F7 1.392, H8 1.088, C13 1.514

Double bond: N6=C10

N6=C10 E: O14 and C11 on opposite sides

SMILES: O/N=C(/CCl)CCF

Atoms in the order of the SMILES: O14, N6, C10, C11, Cl2, C13, C15, F7

12
C4H4N2O2
N -0.512 1.668 -2.147
H 1.467 0.934 0.559
O -0.751 0.712 1.186
H -2.467 0.305 -0.001
C 0.810 -0.958 0.136
C -0.558 -0.595 0.650
N 1.724 0.028 0.215
C -0.893 1.099 -1.216
H 2.626 -0.119 -0.200
H -1.065 -1.399 1.167
C -1.391 0.399 -0.048
O 1.006 -2.072 -0.301

Bonds of each atom but hydrogen, with their lengths:
N1: C8 1.156
O3: C6 1.426, C11 1.425
C5: C6 1.506, N7 1.347, O12 1.213
C6: O3 1.426, C5 1.506, H10 1.082, C11 1.473
N7: H2 1.003, C5 1.347, H9 1.004
C8: N1 1.156, C11 1.450
C11: O3 1.425, H4 1.081, C6 1.473, C8 1.450
O12: C5 1.213

Double bond: C5=O12
Triple bond: N1#C8

SMILES: N#C[C@@H]1O[C@@H]1C(N)=O

Atoms in the order of the SMILES: N1, C8, C11, O3, C6, C5, N7, O12

18
C8H7NO2
H -0.394 1.219 0.592
C 3.387 -0.291 -3.308
O -2.711 2.823 3.140
H 4.116 0.171 -3.926
C 2.554 -0.808 -2.603
H 1.482 -2.517 -1.881
C -0.177 -1.456 -0.096
H -0.240 -2.530 -0.226
C -1.051 0.529 1.102
H -1.692 -1.518 1.350
H -2.607 0.490 2.602
H 0.912 0.297 -0.828
C -1.892 1.036 2.009
C 0.799 -0.775 -0.912
N -1.911 2.457 2.287
O -1.151 3.195 1.675
C 1.583 -1.442 -1.785
C -1.007 -0.882 0.805

Bonds of each atom but hydrogen, with their lengths:
C2: H4 1.062, C5 1.208
O3: N15 1.225
C5: C2 1.208, C17 1.419
C7: H8 1.084, C14 1.443, C18 1.353
C9: H1 1.081, C13 1.337, C18 1.443
C13: C9 1.337, H11 1.077, N15 1.448
C14: C7 1.443, H12 1.081, C17 1.350
N15: O3 1.225, C13 1.448, O16 1.223
O16: N15 1.223
C17: C5 1.419, H6 1.084, C14 1.350
C18: C7 1.353, C9 1.443, H10 1.082

Double bonds: C7=C18, C9=C13, C14=C17, N15=O16
Triple bond: C2#C5

C17=C14 E: C5 and C7 on opposite sides
C7=C18 Z: C14 and C9 on the same side
C9=C13 E: C18 and N15 on opposite sides

SMILES: C#C/C=C/C=C\C=C\[N+](=O)[O-]

Atoms in the order of the SMILES: C2, C5, C17, C14, C7, C18, C9, C13, N15, O16, O3

17
C6H9ClO
H -2.130 1.167 -1.218
H -2.129 2.052 1.023
H 1.749 -1.993 -1.007
H -0.494 0.746 -1.750
C -1.299 0.482 -1.063
H 0.524 -0.261 1.796
C -0.822 0.536 0.356
O -0.066 -1.761 0.500
H 1.953 0.884 0.061
C -1.334 1.361 1.270
H -0.963 1.372 2.287
C 1.540 -0.110 -0.051
H -0.861 -1.936 1.007
Cl 3.538 -0.613 -1.763
C 0.298 -0.407 0.734
C 2.117 -0.991 -0.858
H -1.618 -0.526 -1.323

Bonds of each atom but hydrogen, with their lengths:
C5: H1 1.088, H4 1.091, C7 1.498, H17 1.089
C7: C5 1.498, C10 1.333, C15 1.512
O8: H13 0.959, C15 1.421
C10: H2 1.082, C7 1.333, H11 1.083
C12: H9 1.082, C15 1.499, C16 1.327
Cl14: C16 1.727
C15: H6 1.096, C7 1.512, O8 1.421, C12 1.499
C16: H3 1.078, C12 1.327, Cl14 1.727

Double bonds: C7=C10, C12=C16

C15 [C@@H]: H6, O8, C12 clockwise seen from C7
C12=C16 E: C15 and Cl14 on opposite sides

SMILES: C=C(C)[C@@H](O)/C=C/Cl

Atoms in the order of the SMILES: C10, C7, C5, C15, O8, C12, C16, Cl14

14
C3H4N2O5
O 0.042 3.578 0.113
O 0.910 -2.473 1.024
H -0.474 1.534 -1.065
H -1.319 -1.653 0.222
H 0.048 0.036 1.587
N 0.705 -2.034 -0.086
O 0.293 2.416 1.932
O -0.751 -0.893 -1.578
C -0.502 -1.102 -0.244
H 0.047 -1.162 -2.057
C -0.235 1.329 -0.037
O 1.371 -2.240 -1.088
C -0.192 0.137 0.539
N 0.056 2.528 0.740

Bonds of each atom but hydrogen, with their lengths:
O1: N14 1.223
O2: N6 1.211
N6: O2 1.211, C9 1.533, O12 1.221
O7: N14 1.220
O8: C9 1.373, H10 0.969
C9: H4 1.090, N6 1.533, O8 1.373, C13 1.498
C11: H3 1.075, C13 1.325, N14 1.458
O12: N6 1.221
C13: H5 1.080, C9 1.498, C11 1.325
N14: O1 1.223, O7 1.220, C11 1.458

Double bonds: N6=O12, O7=N14, C11=C13

C9 [C@@H]: H4, O8, N6 clockwise seen from C13
C11=C13 E: N14 and C9 on opposite sides

SMILES: O=[N+]([O-])/C=C/[C@@H](O)[N+](=O)[O-]

Atoms in the order of the SMILES: O7, N14, O1, C11, C13, C9, O8, N6, O12, O2

18
C8H8BrN
C 1.589 0.540 -1.883
H -1.176 -0.246 3.647
H -1.233 2.057 -0.562
C -0.476 1.288 -0.657
C -0.921 -0.476 2.621
C -0.283 -1.119 0.066
H -0.064 -1.441 -0.944
H 1.820 -0.101 -1.040
N -0.670 -1.760 2.353
H 0.307 2.251 -2.330
C 0.417 1.416 -1.649
C -0.366 -2.058 1.088
H -0.181 -3.103 0.876
H 2.464 1.109 -2.176
C -0.528 0.223 0.355
H -1.091 1.556 1.955
C -0.873 0.534 1.672
Br 1.265 -0.669 -3.396

Bonds of each atom but hydrogen, with their lengths:
C1: H8 1.084, C11 1.482, H14 1.084, Br18 1.964
C4: H3 1.083, C11 1.341, C15 1.470
C5: H2 1.082, N9 1.335, C17 1.387
C6: H7 1.082, C12 1.390, C15 1.394
N9: C5 1.335, C12 1.335
C11: C1 1.482, C4 1.341, H10 1.083
C12: C6 1.390, N9 1.335, H13 1.082
C15: C4 1.470, C6 1.394, C17 1.397
C17: C5 1.387, C15 1.397, H16 1.083
Br18: C1 1.964

Double bond: C4=C11
Aromatic bonds: C5:N9, C5:C17, C6:C12, C6:C15, N9:C12, C15:C17

C11=C4 Z: C1 and C15 on the same side

SMILES: BrC/C=C\c1ccncc1

Atoms in the order of the SMILES: Br18, C1, C11, C4, C15, C17, C5, N9, C12, C6

29
C13H15N
H -1.649 -1.740 -1.346
C 0.598 -0.612 -0.200
C 1.990 -0.058 -2.106
H -2.814 1.948 1.292
C 1.755 -0.820 0.554
N 5.483 0.058 -2.387
H -1.693 0.854 -0.651
H -1.824 -2.764 0.092
C -2.896 -0.761 0.163
C -1.819 0.336 0.305
C 0.739 -0.231 -1.537
H -0.544 2.791 0.596
H -0.646 -1.069 1.462
H -3.716 -0.585 -0.528
C -1.781 -1.737 -0.265
C 3.016 -0.652 0.000
H 3.905 -0.814 0.593
C -1.917 1.339 1.432
C 4.434 -0.088 -1.916
H -0.782 2.956 2.335
H -2.055 0.798 2.372
H -0.141 -0.066 -2.144
C -0.755 -0.793 0.411
H -3.302 -1.027 1.139
H 2.090 0.238 -3.140
H 1.664 -1.116 1.591
C 3.136 -0.268 -1.334
C -0.689 2.236 1.522
H 0.212 1.648 1.697

Bonds of each atom but hydrogen, with their lengths:
C2: C5 1.397, C11 1.397, C23 1.496
C3: C11 1.385, H25 1.080, C27 1.398
C5: C2 1.397, C16 1.388, H26 1.082
N6: C19 1.159
C9: C10 1.544, H14 1.087, C15 1.542, H24 1.090
C10: H7 1.095, C9 1.544, C18 1.512, C23 1.555
C11: C2 1.397, C3 1.385, H22 1.082
C15: H1 1.089, H8 1.088, C9 1.542, C23 1.549
C16: C5 1.388, H17 1.081, C27 1.393
C18: H4 1.093, C10 1.512, H21 1.093, C28 1.523
C19: N6 1.159, C27 1.434
C23: C2 1.496, C10 1.555, H13 1.092, C15 1.549
C27: C3 1.398, C16 1.393, C19 1.434
C28: H12 1.089, C18 1.523, H20 1.090, H29 1.090

Triple bond: N6#C19
Aromatic bonds: C2:C5, C2:C11, C3:C11, C3:C27, C5:C16, C16:C27

SMILES: CC[C@@H]1CC[C@H]1c1ccc(C#N)cc1

Atoms in the order of the SMILES: C28, C18, C10, C9, C15, C23, C2, C11, C3, C27, C19, N6, C16, C5

25
C7H14O4
H -4.803 0.578 -0.659
H 2.238 -1.367 -0.132
H -1.180 1.018 -1.719
H 2.819 -0.940 3.376
O 2.053 -0.288 1.625
C -0.215 -0.151 -0.194
H 1.168 1.481 -0.040
H 3.024 -2.074 2.023
C 3.038 -1.020 2.316
C -1.328 0.772 -0.663
O -0.221 -1.372 -0.923
O -2.880 -1.009 -0.309
H -1.293 1.718 -0.119
C 2.258 -0.333 0.230
H 1.122 -0.280 -2.204
H 3.224 0.110 -0.034
C -3.867 1.127 -0.644
H -3.765 1.727 -1.548
H -3.860 1.816 0.202
O 1.405 0.562 -1.828
C -2.708 0.178 -0.517
H -0.323 -0.348 0.876
H 4.037 -0.617 2.122
C 1.154 0.465 -0.439
H -1.099 -1.748 -0.797

Bonds of each atom but hydrogen, with their lengths:
O5: C9 1.408, C14 1.411
C6: C10 1.520, O11 1.422, H22 1.093, C24 1.521
C9: H4 1.085, O5 1.408, H8 1.094, H23 1.095
C10: H3 1.094, C6 1.520, H13 1.092, C21 1.509
O11: C6 1.422, H25 0.963
O12: C21 1.217
C14: H2 1.096, O5 1.411, H16 1.095, C24 1.518
C17: H1 1.085, H18 1.090, H19 1.091, C21 1.503
O20: H15 0.965, C24 1.415
C21: C10 1.509, O12 1.217, C17 1.503
C24: C6 1.521, H7 1.092, C14 1.518, O20 1.415

Double bond: O12=C21

C24 [C@@H]: H7, O20, C6 clockwise seen from C14
C6 [C@H]: H22, O11, C10 anticlockwise seen from C24

SMILES: COC[C@@H](O)[C@H](O)CC(C)=O

Atoms in the order of the SMILES: C9, O5, C14, C24, O20, C6, O11, C10, C21, C17, O12